Computed reaction enthalpies from bond strengths (isolated molecules, 298.15 K, bond dissociation enthalpies in kcal/mol, from a machine-learned potential, ±0.5 kcal/mol)

CC(=S)Cc1ccccc1 + BrBr → S=C(CBr)Cc1ccccc1 + Br
Broken: C-H in CC(=S)Cc1ccccc1 84.2, Br-Br in BrBr 46.0
Formed: C-Br in S=C(CBr)Cc1ccccc1 52.4, H-Br in Br 87.2
ΔH = 130.2 - 139.6 = -9.4 kcal/mol